**Computed conformers of C=Cc1cnc(S)cn1 (gas phase, atoms numbered as in the SMILES, hydrogens last, machine-learned potential, ±0.004 eV)**

conformer	shape	relative energy (eV)
1	C1-C2-C3-C4 179°; N5-C6-S7-H14 -1°	0.000
2	C1-C2-C3-C4 179°; N5-C6-S7-H14 180°	0.028
3	C1-C2-C3-C4 -11°; N5-C6-S7-H14 -1°	0.043
4	C1-C2-C3-C4 -4°; N5-C6-S7-H14 179°	0.068